# Proton affinities, computed (gas phase, 298.15 K, from a machine-learned potential, ±0.5 kcal/mol)

## C=CC(=N)CC(C)=O

| ion formed | atom | proton affinity (kcal/mol) |
| --- | --- | --- |
| C=CC(=[NH2+])CC(C)=O | N | 229.3 |

## CSc1ccc2cccc(Br)c2c1

| ion formed | atom | proton affinity (kcal/mol) |
| --- | --- | --- |
| C[SH+]c1ccc2cccc(Br)c2c1 | S | 200.5 |

## CSCCC(C)S(C)(=O)=O

| ion formed | atom | proton affinity (kcal/mol) |
| --- | --- | --- |
| CSCCC(C)S(C)(=O)=[OH+] | O | 207.4 |
| C[SH+]CCC(C)S(C)(=O)=O | S | 206.7 |

## O=C(OCc1ccccc1)c1ccccc1

| ion formed | atom | proton affinity (kcal/mol) |
| --- | --- | --- |
| [OH+]=C(OCc1ccccc1)c1ccccc1 | O | 208.3 |
| O=C([OH+]Cc1ccccc1)c1ccccc1 | O | 187.6 |

## O=C1OCC1C(F)(F)F

| ion formed | atom | proton affinity (kcal/mol) |
| --- | --- | --- |
| [OH+]=C1OCC1C(F)(F)F | O | 180.3 |

## c1cc(C2COCO2)ccn1

| ion formed | atom | proton affinity (kcal/mol) |
| --- | --- | --- |
| c1cc(C2COCO2)cc[nH+]1 | N | 224.7 |
| c1cc(C2COC[OH+]2)ccn1 | O | 189.6 |
| c1cc(C2C[OH+]CO2)ccn1 | O | 186.9 |

## COc1ccc(C2CCC=C2F)cc1

| ion formed | atom | proton affinity (kcal/mol) |
| --- | --- | --- |
| C[OH+]c1ccc(C2CCC=C2F)cc1 | O | 189.7 |

## CSc1nc2ccc(C(=O)O)cc2[nH]1

| ion formed | atom | proton affinity (kcal/mol) |
| --- | --- | --- |
| CSc1[nH]c2cc(C(=O)O)ccc2[nH+]1 | N | 225.2 |
| CSc1nc2ccc(C(O)=[OH+])cc2[nH]1 | O | 206.3 |
| C[SH+]c1nc2ccc(C(=O)O)cc2[nH]1 | S | 188.4 |